Geometry and vibrations, computed (isolated molecules, Å, at the energy minimum)

COC(=O)[C@H]1C=C(c2ccc(OC)cc2)C1, C13H14O3

Frequencies (harmonic, cm-1): 25, 32, 36, 74, 98, 118, 144, 162, 198, 222, 244, 274, 308, 326, 378, 412, 420, 460, 468, 510, 538, 619, 644, 651, 727, 766, 808, 822, 824, 852, 863, 916, 952, 954, 972, 976, 1028, 1037, 1049, 1078, 1090, 1126, 1132, 1183, 1185, 1189, 1193, 1205, 1212, 1213, 1228, 1267, 1290, 1303, 1334, 1349, 1375, 1449, 1476, 1478, 1480, 1496, 1507, 1509, 1517, 1550, 1620, 1655, 1670, 1793, 3022, 3063, 3064, 3077, 3091, 3128, 3146, 3159, 3177, 3179, 3182, 3204, 3208, 3220
Zero-point energy: 6.632 eV
Entropy at 298.15 K (vibrations below 60 cm^-1 counted as 60): 519.8 J/(mol K)
Rotational constants (GHz): 1.922, 0.181, 0.174

30
COC(=O)[C@H]1C=C(c2ccc(OC)cc2)C1 C13H14O3
C -5.3064 -2.3115 0.0080
O -3.9434 -2.5187 -0.3759
C -3.0416 -2.1539 0.5536
O -3.3457 -1.7073 1.6300
C -1.6439 -2.3479 0.0351
C -1.1458 -1.2089 -0.8394
C -0.1572 -0.8679 0.0099
C 0.8938 0.1359 0.0277
C 1.0782 1.0215 -1.0332
C 2.0794 1.9852 -1.0071
C 2.9200 2.0718 0.1028
O 3.9264 2.9750 0.2326
C 4.1076 3.8917 -0.8292
C 2.7507 1.1918 1.1720
C 1.7497 0.2378 1.1304
C -0.5030 -1.9524 1.0137
H -5.4851 -1.2593 0.2139
H -5.9003 -2.6440 -0.8356
H -5.5417 -2.8915 0.8964
H -1.5581 -3.3390 -0.4106
H -1.4932 -0.8371 -1.7924
H 0.4299 0.9600 -1.8976
H 2.1934 2.6537 -1.8461
H 3.2132 4.4972 -0.9840
H 4.3621 3.3761 -1.7567
H 4.9315 4.5322 -0.5335
H 3.4122 1.2765 2.0221
H 1.6219 -0.4383 1.9653
H 0.2560 -2.7230 1.1465
H -0.8604 -1.6056 1.9812

NC(=O)C/C=C/[N+](=O)[O-], C4H6N2O3

Frequencies (harmonic, cm-1): 25, 41, 93, 136, 149, 203, 287, 328, 449, 508, 546, 606, 682, 708, 743, 847, 872, 936, 995, 1010, 1078, 1132, 1202, 1261, 1299, 1307, 1391, 1422, 1463, 1593, 1631, 1716, 1778, 3038, 3101, 3211, 3247, 3612, 3755
Zero-point energy: 3.001 eV
Entropy at 298.15 K (vibrations below 60 cm^-1 counted as 60): 406.8 J/(mol K)
Rotational constants (GHz): 4.744, 0.660, 0.607

15
NC(=O)C/C=C/[N+](=O)[O-] C4H6N2O3
N 0.0992 1.8434 2.1985
C 0.7293 1.2116 1.1774
O 1.9032 0.9097 1.2113
C -0.1364 0.9393 -0.0457
C 0.2493 -0.3483 -0.6914
C -0.6457 -1.2506 -1.0706
N -0.2299 -2.4937 -1.7038
O 0.9583 -2.6989 -1.8905
O -1.1367 -3.2603 -2.0089
H -0.8734 2.0751 2.1634
H 0.6352 2.0835 3.0121
H 0.0597 1.7603 -0.7409
H -1.1982 0.9595 0.1969
H 1.3021 -0.5423 -0.8429
H -1.7160 -1.1883 -0.9649

CP(C)C1C=C1, C5H9P

Frequencies (harmonic, cm-1): 58, 158, 198, 198, 214, 260, 356, 378, 568, 687, 724, 734, 786, 824, 828, 882, 923, 941, 966, 1028, 1053, 1152, 1294, 1312, 1328, 1466, 1468, 1477, 1481, 1692, 3017, 3021, 3023, 3108, 3109, 3125, 3125, 3272, 3316
Zero-point energy: 3.319 eV
Entropy at 298.15 K (vibrations below 60 cm^-1 counted as 60): 364.3 J/(mol K)
Rotational constants (GHz): 5.062, 2.079, 1.667

15
CP(C)C1C=C1 C5H9P
C 1.3882 1.2458 -0.5046
P 0.4534 0.2956 0.7624
C 1.2880 -1.3294 0.5507
C -1.0610 -0.0420 -0.2030
C -2.3568 -0.4076 0.4872
C -2.3121 0.7850 -0.0041
H 2.4180 1.3811 -0.1751
H 0.9403 2.2312 -0.6261
H 1.3908 0.7357 -1.4699
H 0.7725 -2.0848 1.1423
H 2.3150 -1.2625 0.9091
H 1.2990 -1.6435 -0.4948
H -0.8813 -0.4585 -1.1975
H -2.8814 -1.1819 1.0123
H -2.7726 1.7361 -0.1890

O=C(NCS)c1cccc(O)c1, C8H9NO2S

Frequencies (harmonic, cm-1): 36, 52, 86, 144, 171, 233, 271, 284, 335, 366, 405, 422, 446, 486, 520, 540, 582, 673, 691, 696, 749, 772, 813, 835, 900, 910, 927, 990, 1016, 1053, 1075, 1103, 1153, 1181, 1203, 1247, 1291, 1320, 1341, 1350, 1361, 1464, 1485, 1530, 1550, 1649, 1658, 1730, 2706, 3104, 3171, 3186, 3190, 3204, 3215, 3635, 3838
Zero-point energy: 4.361 eV
Entropy at 298.15 K (vibrations below 60 cm^-1 counted as 60): 444.2 J/(mol K)
Rotational constants (GHz): 1.967, 0.373, 0.337

21
O=C(NCS)c1cccc(O)c1 C8H9NO2S
O -0.7284 1.5563 1.3315
C -0.7302 0.9069 0.2980
N -1.7668 0.9748 -0.5883
C -2.9419 1.7195 -0.2248
S -4.0196 0.9045 0.9953
C 0.4014 0.0060 -0.0750
C 0.6298 -0.4291 -1.3782
C 1.7126 -1.2632 -1.6405
C 2.5601 -1.6657 -0.6196
C 2.3294 -1.2196 0.6795
O 3.1940 -1.6379 1.6438
C 1.2574 -0.3829 0.9529
H -1.8786 0.2080 -1.2284
H -2.6305 2.6789 0.1726
H -3.5539 1.8755 -1.1082
H -3.1529 1.0292 2.0069
H 0.0015 -0.0957 -2.1914
H 1.9029 -1.5943 -2.6511
H 3.4044 -2.3118 -0.8100
H 2.9413 -1.2456 2.4826
H 1.0682 -0.0137 1.9525

CC(C)/C=C\N(C)CC(C)(C)C, C11H23N

Frequencies (harmonic, cm-1): 28, 38, 52, 85, 111, 165, 217, 230, 234, 240, 246, 257, 276, 278, 300, 309, 346, 353, 388, 389, 435, 479, 508, 553, 733, 750, 758, 807, 889, 924, 928, 929, 949, 953, 954, 959, 963, 970, 1051, 1066, 1092, 1137, 1142, 1153, 1194, 1208, 1252, 1273, 1291, 1304, 1325, 1339, 1350, 1387, 1398, 1399, 1401, 1415, 1428, 1429, 1455, 1465, 1482, 1485, 1489, 1492, 1492, 1496, 1501, 1508, 1511, 1514, 1515, 1524, 1537, 1703, 2992, 3004, 3021, 3022, 3024, 3026, 3027, 3045, 3060, 3072, 3094, 3095, 3097, 3097, 3104, 3104, 3107, 3109, 3110, 3113, 3114, 3125, 3151
Zero-point energy: 8.797 eV
Entropy at 298.15 K (vibrations below 60 cm^-1 counted as 60): 512.6 J/(mol K)
Rotational constants (GHz): 1.723, 0.440, 0.417

35
CC(C)/C=C\N(C)CC(C)(C)C C11H23N
C 1.0809 -2.1205 2.7282
C -0.1702 -2.0022 1.8570
C -1.1879 -3.0680 2.2623
C -0.7362 -0.6161 1.9811
C -0.9795 0.2959 1.0228
N -0.9336 0.1612 -0.3512
C -1.2030 -1.1010 -0.9976
C -0.8562 1.3536 -1.1611
C 0.5600 1.8007 -1.5617
C 0.4213 3.0136 -2.4770
C 1.3580 2.1811 -0.3186
C 1.2762 0.6752 -2.3013
H 0.8316 -1.9376 3.7750
H 1.8353 -1.3931 2.4314
H 1.5135 -3.1192 2.6561
H 0.1291 -2.1814 0.8243
H -1.5102 -2.9054 3.2923
H -0.7560 -4.0678 2.1987
H -2.0743 -3.0331 1.6299
H -0.9230 -0.2814 2.9961
H -1.2623 1.2962 1.3375
H -1.8128 -1.7207 -0.3411
H -1.7632 -0.9180 -1.9163
H -0.3052 -1.6645 -1.2656
H -1.4374 1.1888 -2.0741
H -1.3318 2.1772 -0.6170
H 1.4026 3.3833 -2.7760
H -0.1044 3.8265 -1.9731
H -0.1336 2.7608 -3.3822
H 1.4496 1.3353 0.3626
H 0.8752 2.9986 0.2204
H 2.3615 2.5071 -0.5960
H 1.4251 -0.1837 -1.6472
H 2.2558 1.0094 -2.6455
H 0.7052 0.3492 -3.1731

C[C@H](Br)CCN, C4H10BrN

Frequencies (harmonic, cm-1): 59, 148, 186, 227, 249, 293, 359, 372, 520, 556, 809, 867, 888, 969, 988, 1031, 1102, 1110, 1148, 1169, 1252, 1303, 1332, 1342, 1408, 1416, 1426, 1472, 1494, 1504, 1517, 1661, 3000, 3011, 3035, 3078, 3095, 3108, 3131, 3143, 3510, 3598
Zero-point energy: 3.836 eV
Entropy at 298.15 K (vibrations below 60 cm^-1 counted as 60): 371.1 J/(mol K)
Rotational constants (GHz): 3.139, 1.372, 1.077

16
C[C@H](Br)CCN C4H10BrN
C -0.0093 1.1891 1.9376
C 0.4201 0.2025 0.8759
Br 2.3858 0.2059 0.7753
C -0.1531 0.5142 -0.4922
C 0.0803 -0.5774 -1.5234
N -0.5892 -1.8093 -1.1059
H -1.0944 1.1428 2.0480
H 0.2658 2.2045 1.6552
H 0.4467 0.9617 2.8979
H 0.1811 -0.8194 1.1538
H 0.2499 1.4637 -0.8489
H -1.2329 0.6517 -0.3633
H 1.1483 -0.7805 -1.5936
H -0.2474 -0.2166 -2.5037
H -0.2657 -2.5951 -1.6516
H -1.5862 -1.7378 -1.2612